## Bond lengths and angles, computed (isolated molecules, atoms numbered as in the SMILES, hydrogens last)

### CS(=O)(=O)OCS

| bond | length (Å) |
| --- | --- |
| C1-S2 | 1.752 |
| S2=O3 | 1.425 |
| S2=O4 | 1.425 |
| S2-O5 | 1.591 |
| O5-C6 | 1.446 |
| C6-S7 | 1.782 |

| angle | value (degrees) |
| --- | --- |
| C1-S2-O3 | 110.0 |
| C1-S2-O4 | 110.2 |
| C1-S2-O5 | 97.1 |
| O3-S2-O4 | 119.3 |
| O3-S2-O5 | 109.1 |
| O4-S2-O5 | 108.9 |
| S2-O5-C6 | 114.4 |
| O5-C6-S7 | 109.5 |

### CS(=O)(=O)OC[SiH3]

| bond | length (Å) |
| --- | --- |
| C1-S2 | 1.752 |
| S2=O3 | 1.425 |
| S2=O4 | 1.425 |
| S2-O5 | 1.588 |
| O5-C6 | 1.454 |
| C6-Si7 | 1.882 |

| angle | value (degrees) |
| --- | --- |
| C1-S2-O3 | 109.9 |
| C1-S2-O4 | 110.0 |
| C1-S2-O5 | 97.3 |
| O3-S2-O4 | 119.2 |
| O3-S2-O5 | 109.1 |
| O4-S2-O5 | 109.0 |
| S2-O5-C6 | 113.9 |
| O5-C6-Si7 | 107.1 |

### CS(=O)(=O)OCc1ccc(N)cc1

| bond | length (Å) |
| --- | --- |
| C1-S2 | 1.759 |
| S2=O3 | 1.419 |
| S2=O4 | 1.427 |
| S2-O5 | 1.581 |
| O5-C6 | 1.460 |
| C6-C7 | 1.494 |
| C7:C8 | 1.393 |
| C8:C9 | 1.388 |
| C9:C10 | 1.397 |
| C10-N11 | 1.392 |
| C10:C12 | 1.399 |
| C12:C13 | 1.385 |
| C13:C7 | 1.395 |

| angle | value (degrees) |
| --- | --- |
| C1-S2-O3 | 108.1 |
| C1-S2-O4 | 108.8 |
| C1-S2-O5 | 102.9 |
| O3-S2-O4 | 121.0 |
| O3-S2-O5 | 105.7 |
| O4-S2-O5 | 108.8 |
| S2-O5-C6 | 118.5 |
| O5-C6-C7 | 112.5 |
| C6-C7-C8 | 120.9 |
| C6-C7-C13 | 120.5 |
| C8-C7-C13 | 118.5 |
| C7-C8-C9 | 120.9 |
| C8-C9-C10 | 120.4 |
| C9-C10-N11 | 120.7 |

### CS(=O)(=O)OCc1ccccc1

| bond | length (Å) |
| --- | --- |
| C1-S2 | 1.759 |
| S2=O3 | 1.427 |
| S2=O4 | 1.419 |
| S2-O5 | 1.584 |
| O5-C6 | 1.456 |
| C6-C7 | 1.498 |
| C7:C8 | 1.393 |
| C8:C9 | 1.392 |
| C9:C10 | 1.390 |
| C10:C11 | 1.393 |
| C11:C12 | 1.389 |
| C12:C7 | 1.395 |

| angle | value (degrees) |
| --- | --- |
| C1-S2-O3 | 108.9 |
| C1-S2-O4 | 108.2 |
| C1-S2-O5 | 102.7 |
| O3-S2-O4 | 121.1 |
| O3-S2-O5 | 108.8 |
| O4-S2-O5 | 105.6 |
| S2-O5-C6 | 118.5 |
| O5-C6-C7 | 112.2 |
| C6-C7-C8 | 120.4 |
| C6-C7-C12 | 120.1 |
| C8-C7-C12 | 119.5 |
| C7-C8-C9 | 120.2 |
| C8-C9-C10 | 120.0 |
| C9-C10-C11 | 120.0 |

### CC(=O)CCO[N+](=O)[O-]

| bond | length (Å) |
| --- | --- |
| C1-C2 | 1.504 |
| C2=O3 | 1.212 |
| C2-C4 | 1.513 |
| C4-C5 | 1.512 |
| C5-O6 | 1.442 |
| O6-N7 | 1.401 |
| N7=O8 | 1.197 |
| N7-O9 | 1.207 |

| angle | value (degrees) |
| --- | --- |
| C1-C2-O3 | 122.5 |
| C1-C2-C4 | 116.3 |
| O3-C2-C4 | 121.2 |
| C2-C4-C5 | 111.4 |
| C4-C5-O6 | 111.6 |
| C5-O6-N7 | 113.8 |
| O6-N7-O8 | 112.8 |
| O6-N7-O9 | 117.8 |
| O8-N7-O9 | 129.4 |